**Computed deprotonation enthalpies (isolated molecules, 298.15 K, ±0.6 kcal/mol)**

**NC(=O)c1ccc(Br)cc1C(N)=O**

ion formed,atom,deprotonation enthalpy (kcal/mol)
[NH-]C(=O)c1cc(Br)ccc1C(N)=O,N,337.7
[NH-]C(=O)c1ccc(Br)cc1C(N)=O,N,337.9

**NC(=O)c1ccc(Cc2ccccc2)cc1O**

ion formed,atom,deprotonation enthalpy (kcal/mol)
NC(=O)c1ccc(Cc2ccccc2)cc1[O-],O,334.3
[NH-]C(=O)c1ccc(Cc2ccccc2)cc1O,N,340.0

**NC(=O)c1ccc(Cl)cc1Cc1ccccc1**

ion formed,atom,deprotonation enthalpy (kcal/mol)
[NH-]C(=O)c1ccc(Cl)cc1Cc1ccccc1,N,348.2